Enthalpies of homolysis (computed, isolated molecules, 298.15 K, ±0.4 kcal/mol)

Clc1ccncn1

bond: radicals formed, enthalpy of homolysis (kcal/mol)
C-H: Clc1[c]cncn1 + [H] (hydrogen atom), 115.6
C-H: Clc1ccn[c]n1 + [H] (hydrogen atom), 109.5
C-H: Clc1c[c]ncn1 + [H] (hydrogen atom), 107.6
C-Cl: [Cl] (chlorine atom) + [c]1ccncn1, 92.1

O=Cc1ccc(O)cc1

C-H: O=Cc1[c]cc(O)cc1 + [H] (hydrogen atom), 113.4
C-H: O=Cc1c[c]c(O)cc1 + [H] (hydrogen atom), 113.4
C-O: O=Cc1cc[c]cc1 + [OH] (hydroxyl radical), 112.6
C-C: [CH]=O (formyl radical) + Oc1cc[c]cc1, 101.1
C-H: O=[C]c1ccc(O)cc1 + [H] (hydrogen atom), 90.8
O-H: [O]c1ccc(C=O)cc1 + [H] (hydrogen atom), 89.1

CCC(=O)C(=O)F

C-F: CCC(=O)[C]=O + [F] (fluorine atom), 116.2
C-H: [CH2]CC(=O)C(=O)F + [H] (hydrogen atom), 102.0
C-H: C[CH]C(=O)C(=O)F + [H] (hydrogen atom), 89.2
C-C: [CH2]C (ethyl radical) + O=[C]C(=O)F, 86.8
C-C: [CH3] (methyl radical) + [CH2]C(=O)C(=O)F, 83.5
C-C: CC[C]=O + O=[C]F, 81.1

OCn1cncn1

C-H: OCn1[c]ncn1 + [H] (hydrogen atom), 118.7
C-H: OCn1cn[c]n1 + [H] (hydrogen atom), 118.6
O-H: [O]Cn1cncn1 + [H] (hydrogen atom), 107.6
C-N: [CH2]O + C1=NC=N[N]1, 96.1
C-H: O[CH]n1cncn1 + [H] (hydrogen atom), 92.8
C-O: [OH] (hydroxyl radical) + [CH2]n1cncn1, 91.8

C=CC1CCCC(N)O1

C-H: [CH]=CC1CCCC(N)O1 + [H] (hydrogen atom), 111.4
C-H: C=[C]C1CCCC(N)O1 + [H] (hydrogen atom), 109.4
N-H: C=CC1CCCC([NH])O1 + [H] (hydrogen atom), 102.7
C-H: C=CC1[CH]CCC(N)O1 + [H] (hydrogen atom), 101.0
C-H: C=CC1CC[CH]C(N)O1 + [H] (hydrogen atom), 100.8
C-H: C=CC1C[CH]CC(N)O1 + [H] (hydrogen atom), 98.9
C-C: [CH]=C (vinyl radical) + NC1CCC[CH]O1, 98.0
C-H: C=CC1CCC[C](N)O1 + [H] (hydrogen atom), 94.2
C-N: C=CC1CCC[CH]O1 + [NH2] (amino radical), 90.4
C-H: C=C[C]1CCCC(N)O1 + [H] (hydrogen atom), 81.5

CC(=O)OC=NN

C-H: CC(=O)O[C]=NN + [H] (hydrogen atom), 109.1
C-H: [CH2]C(=O)OC=NN + [H] (hydrogen atom), 98.3
C-O: CC([O])=O + [CH]=NN, 95.1
C-C: [CH3] (methyl radical) + NN=CO[C]=O, 94.6
N-H: CC(=O)OC=N[NH] + [H] (hydrogen atom), 91.5
N-N: CC(=O)OC=[N] + [NH2] (amino radical), 67.8
C-O: C[C]=O (acetyl radical) + NN=C[O], 61.7

Cc1cnc(C)nn1

C-C: Cc1cn[c]nn1 + [CH3] (methyl radical), 104.6
C-H: Cc1[c]nc(C)nn1 + [H] (hydrogen atom), 103.6
C-C: [CH3] (methyl radical) + Cc1nc[c]nn1, 102.3
C-H: [CH2]c1ncc(C)nn1 + [H] (hydrogen atom), 92.7
C-H: [CH2]c1cnc(C)nn1 + [H] (hydrogen atom), 91.7

O=CC=C=CCCl

C-H: O=C[C]=C=CCCl + [H] (hydrogen atom), 92.4
C-H: O=[C]C=C=CCCl + [H] (hydrogen atom), 91.5
C-H: O=CC=C=[C]CCl + [H] (hydrogen atom), 88.1
C-H: O=CC=C=C[CH]Cl + [H] (hydrogen atom), 86.8
C-C: [CH]=O (formyl radical) + [CH]=C=CCCl, 75.4
C-C: [CH]=C=CC=O + [CH2]Cl, 75.0
C-Cl: [CH2]C=C=CC=O + [Cl] (chlorine atom), 70.6